# Enthalpies of isomers (calculated, isolated molecules, 298.15 K)

## C10H12O (±0.9 kJ/mol)

| isomer | relative enthalpy (kJ/mol) |
| --- | --- |
| C=C/C=C/OCC(=C)C#CC | 0 |
| C=C/C=C\OCC(=C)C#CC | 1 |

## C19H29N4P (±1.4 kJ/mol)

| isomer | relative enthalpy (kJ/mol) |
| --- | --- |
| CP(C)[C@@H]1C[C@@H](C[C@@H]2CCc3cncnc3CCN2)CC[C@H]1C#N | 19 |
| CP(C)[C@@H]1C[C@@H](C[C@H]2CCc3cncnc3CCN2)CC[C@@H]1C#N | 16 |
| CP(C)[C@@H]1C[C@@H](C[C@@H]2CCc3cncnc3CCN2)CC[C@@H]1C#N | 0 |
| CP(C)[C@@H]1C[C@H](C[C@@H]2CCc3cncnc3CCN2)CC[C@@H]1C#N | 15 |

## C3H5NOS (±0.7 kJ/mol)

| isomer | relative enthalpy (kJ/mol) |
| --- | --- |
| O=C[C@@H]1N[C@@H]1S | 2 |
| O=C[C@@H]1N[C@H]1S | 0 |

## C13H16N2O3 (±1.2 kJ/mol)

| isomer | relative enthalpy (kJ/mol) |
| --- | --- |
| CC(C)(C)/C=N/C(=O)Cc1ccc([N+](=O)[O-])cc1 | 0 |
| CC(C)(C)/C=N\C(=O)Cc1ccc([N+](=O)[O-])cc1 | 12 |